# Enthalpies of homolysis, calculated (gas phase, 298.15 K, some bonds left out, from a machine-learned potential, ±1.9 kJ/mol)

## C#CN1CCOC(S)C1

bond: radicals formed, enthalpy of homolysis (kJ/mol)
- C-H: [C]#CN1CCOC(S)C1 + [H], 479
- C-N: [C]#C + SC1C[N]CCO1, 477
- C-H: C#CN1C[CH]OC(S)C1 + [H], 410
- C-H: C#CN1[CH]COC(S)C1 + [H], 396
- C-H: C#CN1CCO[C](S)C1 + [H], 393
- C-H: C#CN1[CH]C(S)OCC1 + [H], 387
- S-H: C#CN1CCOC([S])C1 + [H], 369
- C-S: C#CN1C[CH]OCC1 + [SH], 305

## OC1CCCCC1O

- O-H: [O]C1CCCCC1O + [H], 443
- C-H: OC1[CH]CCCC1O + [H], 420
- C-H: OC1C[CH]CCC1O + [H], 415
- C-O: [OH] + OC1[CH]CCCC1, 411
- C-H: O[C]1CCCCC1O + [H], 394

## CC1CCN(O)C(=O)C1

- C-H: [CH2]C1CCN(O)C(=O)C1 + [H], 427
- C-H: CC1[CH]CN(O)C(=O)C1 + [H], 420
- C-H: C[C]1CCN(O)C(=O)C1 + [H], 408
- C-H: CC1[CH]C(=O)N(O)CC1 + [H], 395
- C-H: CC1C[CH]N(O)C(=O)C1 + [H], 383
- C-C: [CH3] + O=C1C[CH]CCN1O, 375
- O-H: CC1CCN([O])C(=O)C1 + [H], 350
- N-O: CC1CC[N]C(=O)C1 + [OH], 301

## CC(N)O[N+](=O)[O-]

- N-H: CC([NH])O[N+](=O)[O-] + [H], 444
- C-H: [CH2]C(N)O[N+](=O)[O-] + [H], 434
- C-O: C[CH]N + [O][N+](=O)[O-], 354
- N-O: CC(N)[O] + O=[N+][O-], 183

## NCC(O)CO[N+](=O)[O-]

- O-H: NCC([O])CO[N+](=O)[O-] + [H], 451
- N-H: [NH]CC(O)CO[N+](=O)[O-] + [H], 419
- C-O: NC[CH]CO[N+](=O)[O-] + [OH], 406
- C-H: N[CH]C(O)CO[N+](=O)[O-] + [H], 387
- C-H: NC[C](O)CO[N+](=O)[O-] + [H], 383
- C-N: [NH2] + [CH2]C(O)CO[N+](=O)[O-], 369
- C-C: NC[CH]O + [CH2]O[N+](=O)[O-], 357
- C-O: [CH2]C(O)CN + [O][N+](=O)[O-], 346
- C-C: [CH2]N + O=[N+]([O-])OC[CH]O, 331
- N-O: NCC(O)C[O] + O=[N+][O-], 166

## NC1NC(S)CCS1

- N-H: [NH]C1NC(S)CCS1 + [H], 419
- C-H: NC1NC(S)[CH]CS1 + [H], 416
- N-H: NC1[N]C(S)CCS1 + [H], 398
- C-H: NC1NC(S)C[CH]S1 + [H], 389
- C-H: NC1N[C](S)CCS1 + [H], 377
- C-H: N[C]1NC(S)CCS1 + [H], 369
- S-H: NC1NC([S])CCS1 + [H], 364
- C-N: [NH2] + SC1CCS[CH]N1, 332
- C-S: NC1N[CH]CCS1 + [SH], 287

## CC(=O)C=CS(C)=O

- C-H: CC(=O)C=[C]S(C)=O + [H], 459
- C-H: CC(=O)[C]=CS(C)=O + [H], 449
- C-H: [CH2]S(=O)C=CC(C)=O + [H], 428
- C-H: [CH2]C(=O)C=CS(C)=O + [H], 400
- C-C: C[C]=O + [CH]=CS(C)=O, 397
- C-C: [CH3] + CS(=O)C=C[C]=O, 345
- C-S: [CH]=CC(C)=O + C[S]=O, 267
- C-S: CC(=O)C=C[S]=O + [CH3], 211